Calculated conformers (isolated molecules, atoms numbered as in the SMILES, hydrogens last, machine-learned potential, ±0.1 kcal/mol):

N#CCC[C@H](O)[C@H](O)Br:

conformer	shape	relative energy (kcal/mol)
1	C2-C3-C4-C5 75°; C3-C4-C5-O6 58°; C4-C5-O6-H15 -180°; C4-C5-C7-O8 -58°; C5-C7-O8-H17 158°	0.00
2	C2-C3-C4-C5 -178°; C3-C4-C5-O6 -59°; C4-C5-O6-H15 -179°; C4-C5-C7-O8 -62°; C5-C7-O8-H17 175°	0.66
3	C2-C3-C4-C5 78°; C3-C4-C5-O6 -53°; C4-C5-O6-H15 -55°; C4-C5-C7-O8 -178°; C5-C7-O8-H17 -41°; hydrogen bond O8-H···O6 2.22 Å	0.75
4	C2-C3-C4-C5 -64°; C3-C4-C5-O6 -62°; C4-C5-O6-H15 -174°; C4-C5-C7-O8 178°; C5-C7-O8-H17 -179°	0.80
5	C2-C3-C4-C5 -71°; C3-C4-C5-O6 -164°; C4-C5-O6-H15 -65°; C4-C5-C7-O8 -179°; C5-C7-O8-H17 -41°; hydrogen bond O8-H···O6 2.22 Å	1.09

N#CCC[C@H](O)[C@@H](O)Br:

conformer	shape	relative energy (kcal/mol)
1	C2-C3-C4-C5 -178°; C3-C4-C5-O6 -61°; C4-C5-O6-H15 173°; C4-C5-C7-O8 65°; C5-C7-O8-H17 41°; hydrogen bond O8-H···O6 2.26 Å	0.00
2	C2-C3-C4-C5 54°; C3-C4-C5-O6 175°; C4-C5-O6-H15 172°; C4-C5-C7-O8 61°; C5-C7-O8-H17 43°; hydrogen bond O8-H···O6 2.29 Å	0.61
3	C2-C3-C4-C5 -63°; C3-C4-C5-O6 -154°; C4-C5-O6-H15 175°; C4-C5-C7-O8 64°; C5-C7-O8-H17 41°; hydrogen bond O8-H···O6 2.23 Å	1.54
4	C2-C3-C4-C5 174°; C3-C4-C5-O6 180°; C4-C5-O6-H15 173°; C4-C5-C7-O8 62°; C5-C7-O8-H17 41°; hydrogen bond O8-H···O6 2.28 Å	1.55
5	C2-C3-C4-C5 79°; C3-C4-C5-O6 -62°; C4-C5-O6-H15 171°; C4-C5-C7-O8 66°; C5-C7-O8-H17 41°; hydrogen bond O8-H···O6 2.25 Å	1.96

CC(=O)Oc1cc(Cl)n[nH]1:

conformer	shape	relative energy (kcal/mol)
1	C1-C2-O4-C5 180°; C2-O4-C5-C6 180°; hydrogen bond N10-H···O3 2.07 Å	0.00
2	C1-C2-O4-C5 180°; C2-O4-C5-C6 1°	1.40
3	C1-C2-O4-C5 -1°; C2-O4-C5-C6 -82°	5.83